# Reaction enthalpies from bond strengths (computed, isolated molecules, 298.15 K, bond dissociation enthalpies in kcal/mol, ±0.5 kcal/mol)

NC(CO)C(=O)OCS + ClCl -> NC(Cl)(CO)C(=O)OCS + Cl
Broken: C-H in NC(CO)C(=O)OCS 83.2, Cl-Cl in ClCl 57.8
Formed: C-Cl in NC(Cl)(CO)C(=O)OCS 67.8, H-Cl in Cl 103.0
ΔH = 141.0 - 170.8 = -29.8 kcal/mol

CC(C)c1ccc(Cc2ccccc2)nc1 + C -> CCc1ccc(C(C)C)cn1 + c1ccccc1
Broken: C-C in CC(C)c1ccc(Cc2ccccc2)nc1 91.8, C-H in C 104.7
Formed: C-C in CCc1ccc(C(C)C)cn1 78.7, C-H in c1ccccc1 112.6
ΔH = 196.5 - 191.3 = 5.2 kcal/mol

NCC=NC(=O)CCF + N -> NC(=O)CCF + N=CCN
Broken: C-N in NCC=NC(=O)CCF 77.9, N-H in N 107.2
Formed: C-N in NC(=O)CCF 100.0, N-H in N=CCN 90.4
ΔH = 185.1 - 190.4 = -5.3 kcal/mol